Enthalpies of homolysis of O=C(O)CC(=O)c1ccccc1 (calculated, gas phase, 298.15 K, from a machine-learned potential, ±2 kJ/mol)

bond: radicals formed; enthalpy of homolysis (kJ/mol)
- C-C: [CH2]C(=O)O + O=[C]c1ccccc1; 329.0
- C-C: O=[C]O + [CH2]C(=O)c1ccccc1; 358.2
- C-H: O=C(O)[CH]C(=O)c1ccccc1 + hydrogen atom, [H]; 382.3
- C-C: O=[C]CC(=O)O + phenyl radical, [c]1ccccc1; 415.9
- C-O: O=[C]CC(=O)c1ccccc1 + hydroxyl radical, [OH]; 458.8
- O-H: [O]C(=O)CC(=O)c1ccccc1 + hydrogen atom, [H]; 463.5
- C-H: O=C(O)CC(=O)c1[c]cccc1 + hydrogen atom, [H]; 468.8
- C-H: O=C(O)CC(=O)c1cc[c]cc1 + hydrogen atom, [H]; 473.1
- C-H: O=C(O)CC(=O)c1c[c]ccc1 + hydrogen atom, [H]; 473.4